## Computed conformers (isolated molecules, atoms numbered as in the SMILES, hydrogens last, ±0.4 kJ/mol)

### C=C[C@@H](N)OC/C=C\Cc1ccccc1

conformer: shape, energy above the lowest (kJ/mol)
1: C1-C2-C3-N4 125°; C2-C3-N4-H20 177°; C2-C3-O5-C6 74°; C3-O5-C6-C7 74°; O5-C6-C7-C8 -124°, 0.0
2: C1-C2-C3-N4 123°; C2-C3-N4-H20 60°; C2-C3-O5-C6 74°; C3-O5-C6-C7 73°; O5-C6-C7-C8 -122°, 4.1
3: C1-C2-C3-N4 -112°; C2-C3-N4-H20 60°; C2-C3-O5-C6 80°; C3-O5-C6-C7 -177°; O5-C6-C7-C8 124°, 5.3
4: C1-C2-C3-N4 126°; C2-C3-N4-H20 176°; C2-C3-O5-C6 72°; C3-O5-C6-C7 179°; O5-C6-C7-C8 -126°, 7.2
5: C1-C2-C3-N4 121°; C2-C3-N4-H20 176°; C2-C3-O5-C6 65°; C3-O5-C6-C7 -90°; O5-C6-C7-C8 -45°, 7.4

### Cc1oc(C(=O)O)cc1S(C)(=O)=O

1: O3-C4-C5-O6 0°; C4-C5-O7-H17 180°; C8-C9-S10-C11 86°, 0.0
2: O3-C4-C5-O6 178°; C4-C5-O7-H17 180°; C8-C9-S10-C11 83°, 0.8
3: O3-C4-C5-O6 -179°; C4-C5-O7-H17 1°; C8-C9-S10-C11 -82°, 11.5

### O=C(NO)NC(F)(F)F

1: O1-C2-N3-O4 160°; C2-N3-O4-H11 125°; O1-C2-N5-C6 -8°; C2-N5-C6-F7 -58°, 0.0
2: O1-C2-N3-O4 -10°; C2-N3-O4-H11 2°; O1-C2-N5-C6 -155°; C2-N5-C6-F7 178°; hydrogen bond O4-H···O1 1.96 Å, 6.9
3: O1-C2-N3-O4 -7°; C2-N3-O4-H11 -2°; O1-C2-N5-C6 -6°; C2-N5-C6-F7 -177°; hydrogen bond O4-H···O1 1.96 Å, 11.8

### CC(=O)C[C@@H]1N[C@@H]1CF

1: C1-C2-C4-C5 169°; C2-C4-C5-N6 -91°; N6-C7-C8-F9 -150°, 0.0
2: C1-C2-C4-C5 -149°; C2-C4-C5-N6 161°; N6-C7-C8-F9 -137°, 1.8
3: C1-C2-C4-C5 173°; C2-C4-C5-N6 148°; N6-C7-C8-F9 86°, 3.1
4: C1-C2-C4-C5 165°; C2-C4-C5-N6 -90°; N6-C7-C8-F9 89°, 3.3

### (4-fluorophenyl)cyclohexane, Fc1ccc(C2CCCCC2)cc1

1: C4-C5-C6-C7 -118°; C5 on C6 equatorial, 0.0
2: C4-C5-C6-C7 126°, 25.9
3: C4-C5-C6-C7 -104°, 28.9

### OCC[C@@H](F)Oc1nnc(CO)s1

1: H14-O1-C2-C3 84°; O1-C2-C3-C4 -61°; C2-C3-C4-F5 179°; C3-C4-O6-C7 107°; C4-O6-C7-N8 -20°; hydrogen bond O1-H···N8 2.05 Å; hydrogen bond O12-H···N9 2.10 Å, 0.0
2: H14-O1-C2-C3 83°; O1-C2-C3-C4 -61°; C2-C3-C4-F5 179°; C3-C4-O6-C7 108°; C4-O6-C7-N8 -21°; hydrogen bond O1-H···N8 2.04 Å, 1.9
3: H14-O1-C2-C3 -174°; O1-C2-C3-C4 64°; C2-C3-C4-F5 63°; C3-C4-O6-C7 165°; C4-O6-C7-N8 -6°; hydrogen bond O12-H···N9 2.08 Å, 8.9
4: H14-O1-C2-C3 -172°; O1-C2-C3-C4 64°; C2-C3-C4-F5 63°; C3-C4-O6-C7 164°; C4-O6-C7-N8 -3°, 13.5
5: H14-O1-C2-C3 -61°; O1-C2-C3-C4 77°; C2-C3-C4-F5 -54°; C3-C4-O6-C7 86°; C4-O6-C7-N8 -6°; hydrogen bond O12-H···N9 2.09 Å, 14.5